Conformers (computed, isolated molecules, atoms numbered as in the SMILES, hydrogens last, ±0.1 kcal/mol)

NC=C=CCC(N)=O:

| conformer | shape | ΔE (kcal/mol) |
| --- | --- | --- |
| 1 | H9-N1-C2-C3 -148°; C3-C4-C5-C6 72°; C4-C5-C6-N7 -66°; C5-C6-N7-H15 14° | 0.00 |
| 2 | H9-N1-C2-C3 146°; C3-C4-C5-C6 -95°; C4-C5-C6-N7 80°; C5-C6-N7-H15 -13° | 0.14 |
| 3 | H9-N1-C2-C3 17°; C3-C4-C5-C6 124°; C4-C5-C6-N7 -113°; C5-C6-N7-H15 10° | 0.18 |
| 4 | H9-N1-C2-C3 143°; C3-C4-C5-C6 -118°; C4-C5-C6-N7 104°; C5-C6-N7-H15 -170° | 0.38 |
| 5 | H9-N1-C2-C3 152°; C3-C4-C5-C6 1°; C4-C5-C6-N7 -43°; C5-C6-N7-H15 27° | 0.49 |

CC(=O)NC[C@H](C=O)C(C)(C)C:

| conformer | shape | ΔE (kcal/mol) |
| --- | --- | --- |
| 1 | C1-C2-N4-C5 175°; C2-N4-C5-C6 -80°; N4-C5-C6-C7 -62°; C5-C6-C7-O8 -10°; C5-C6-C9-C10 -179° | 0.00 |
| 2 | C1-C2-N4-C5 178°; C2-N4-C5-C6 113°; N4-C5-C6-C7 59°; C5-C6-C7-O8 -3°; C5-C6-C9-C10 -167°; hydrogen bond N4-H···O8 2.29 Å | 0.50 |
| 3 | C1-C2-N4-C5 171°; C2-N4-C5-C6 -82°; N4-C5-C6-C7 -71°; C5-C6-C7-O8 87°; C5-C6-C9-C10 51° | 2.28 |
| 4 | C1-C2-N4-C5 -175°; C2-N4-C5-C6 -171°; N4-C5-C6-C7 -65°; C5-C6-C7-O8 89°; C5-C6-C9-C10 -70° | 2.45 |

C#C[C@H](C(=O)c1[nH]ncc1SC)N(O)C(N)=O:

| conformer | shape | ΔE (kcal/mol) |
| --- | --- | --- |
| 1 | C2-C3-C4-O5 -107°; C3-C4-C6-N7 -164°; C9-C10-S11-C12 -98°; C2-C3-N13-O14 52°; C3-N13-O14-H25 -101° | 0.00 |
| 2 | C2-C3-C4-O5 -114°; C3-C4-C6-N7 -173°; C9-C10-S11-C12 75°; C2-C3-N13-O14 54°; C3-N13-O14-H25 -101° | 0.70 |
| 3 | C2-C3-C4-O5 10°; C3-C4-C6-N7 172°; C9-C10-S11-C12 -77°; C2-C3-N13-O14 -76°; C3-N13-O14-H25 -92° | 0.96 |
| 4 | C2-C3-C4-O5 11°; C3-C4-C6-N7 171°; C9-C10-S11-C12 35°; C2-C3-N13-O14 -69°; C3-N13-O14-H25 -104° | 1.07 |
| 5 | C2-C3-C4-O5 -73°; C3-C4-C6-N7 -170°; C9-C10-S11-C12 -90°; C2-C3-N13-O14 -45°; C3-N13-O14-H25 95° | 2.24 |

O=[N+]([O-])[C@H]1C[C@H]2CSCC[C@@H]2N1:

| conformer | shape | ΔE (kcal/mol) |
| --- | --- | --- |
| 1 | O1-N2-C4-C5 62°; C5 on C6 equatorial; N12 on C11 equatorial | 0.00 |
| 2 | O1-N2-C4-C5 -64°; C5 on C6 equatorial; N12 on C11 equatorial | 2.96 |
| 3 | O1-N2-C4-C5 57° | 5.14 |